**Geometry and vibrations (computed, isolated molecules, Å, at the energy minimum)**

C[C@@H](CNS(=O)(=O)c1oncc1C(F)F)c1noc(S)c1Cl, C10H10ClF2N3O4S2

32
C[C@@H](CNS(=O)(=O)c1oncc1C(F)F)c1noc(S)c1Cl C10H10ClF2N3O4S2
O -1.747 1.645 -0.073
F -1.447 0.184 4.141
N -1.207 -1.293 -1.327
H 0.150 -1.518 0.276
Cl 2.247 0.651 1.114
H 3.369 -1.570 -1.717
H 0.441 4.166 -0.013
C 1.440 2.327 -0.903
C 1.672 1.070 -0.434
H -2.191 -1.174 2.877
C -1.462 0.595 1.863
O -3.507 -0.474 -1.168
F -0.205 -1.092 2.878
H -0.701 2.496 2.807
H 1.043 -1.518 -2.633
C 1.280 0.206 -1.495
C 0.047 -1.814 -0.770
N 0.834 0.909 -2.508
C -1.082 1.962 1.953
H 0.028 -2.902 -0.808
H 2.724 -1.809 -0.092
C 2.527 -1.964 -1.151
H -1.130 -0.669 -2.122
C 1.230 -1.288 -1.581
N -1.247 2.590 0.819
S -2.431 -0.915 -0.358
C -1.868 0.477 0.573
O 0.942 2.246 -2.151
C -1.397 -0.437 2.936
S 1.740 3.892 -0.211
H 2.464 -3.035 -1.334
O -2.554 -1.946 0.615

Frequencies (harmonic, cm-1): 19, 25, 38, 50, 59, 74, 107, 112, 130, 146, 157, 163, 164, 185, 200, 214, 223, 248, 273, 288, 300, 329, 339, 350, 439, 457, 464, 483, 488, 502, 527, 544, 573, 598, 628, 636, 656, 694, 704, 736, 815, 909, 912, 917, 939, 946, 956, 959, 982, 988, 1054, 1073, 1094, 1110, 1126, 1139, 1142, 1172, 1208, 1212, 1215, 1234, 1269, 1328, 1364, 1380, 1382, 1406, 1414, 1417, 1426, 1447, 1476, 1494, 1495, 1507, 1515, 1531, 1601, 1657, 2666, 3043, 3052, 3054, 3106, 3131, 3141, 3159, 3262, 3532
Zero-point energy: 133.9 kcal/mol
Entropy at 298.15 K (vibrations below 60 cm^-1 counted as 60): 641.5 J/(mol K)
Rotational constants (GHz): 0.291, 0.217, 0.190

C[C@@H](CNc1nnsn1)Oc1cc(S(C)(=O)=O)cc(/C(N)=N/O)n1, C11H15N7O4S2

39
C[C@@H](CNc1nnsn1)Oc1cc(S(C)(=O)=O)cc(/C(N)=N/O)n1 C11H15N7O4S2
O 0.655 4.741 -0.745
H -1.470 2.995 -0.875
C 1.264 1.015 -0.471
H 1.065 4.713 2.109
C 0.617 -0.184 -0.790
C -1.384 0.866 -1.138
S 2.570 -0.163 3.518
O 1.378 -1.296 -0.737
O -4.876 1.380 -1.796
C 1.802 -3.564 -1.166
N -3.207 -0.526 -1.936
C 0.044 -2.869 0.534
C 0.722 -2.570 -0.802
N -0.660 -0.268 -1.108
C -2.808 0.700 -1.504
H 2.220 -3.322 -2.140
N 1.144 0.353 2.873
C 1.375 -1.747 2.257
S 1.214 3.686 0.044
H 2.309 1.036 -0.203
H -4.196 -0.696 -1.949
H -2.588 -1.285 -1.715
H -0.487 3.952 1.647
H -0.447 -3.840 0.466
C -0.856 2.110 -0.834
H 1.653 -3.620 1.667
C 0.592 3.827 1.690
H -0.046 -2.539 -1.575
C 0.491 2.154 -0.484
H -0.718 -2.120 0.732
O 2.632 3.496 0.115
N -3.565 1.739 -1.417
H 2.612 -3.539 -0.439
H 1.389 -4.571 -1.205
N 0.592 -0.615 2.213
N 2.508 -1.671 2.936
H 0.863 2.934 2.248
H -5.352 2.204 -1.682
N 0.953 -2.898 1.665

Frequencies (harmonic, cm-1): 19, 19, 41, 48, 48, 56, 85, 88, 103, 104, 149, 174, 199, 214, 228, 233, 245, 253, 280, 289, 295, 312, 329, 333, 356, 361, 387, 419, 421, 436, 470, 474, 515, 534, 540, 544, 548, 586, 631, 633, 654, 677, 715, 724, 730, 758, 759, 779, 822, 844, 871, 881, 900, 910, 930, 944, 974, 980, 985, 995, 1006, 1044, 1056, 1108, 1109, 1113, 1172, 1179, 1184, 1197, 1211, 1272, 1285, 1320, 1356, 1357, 1361, 1374, 1382, 1387, 1404, 1422, 1430, 1452, 1458, 1464, 1468, 1490, 1498, 1500, 1515, 1597, 1609, 1616, 1641, 1717, 3047, 3053, 3067, 3078, 3125, 3139, 3140, 3162, 3170, 3225, 3232, 3597, 3626, 3726, 3858
Zero-point energy: 181.3 kcal/mol
Entropy at 298.15 K (vibrations below 60 cm^-1 counted as 60): 674.6 J/(mol K)
Rotational constants (GHz): 0.227, 0.179, 0.121

C[C@@H](CNc1scnc1C(C)(C)C)[Si](C)(C)c1nc(F)no1, C14H23FN4OSSi

45
C[C@@H](CNc1scnc1C(C)(C)C)[Si](C)(C)c1nc(F)no1 C14H23FN4OSSi
H -1.068 -0.413 -2.475
H -0.094 -1.607 0.223
H -3.978 2.725 -1.914
F -3.160 -2.588 2.252
N -2.945 -1.062 0.519
C -0.799 3.210 0.477
C -2.672 -1.476 1.780
C 2.547 -1.058 -0.130
H 0.704 -3.109 -0.237
H 0.647 0.819 0.486
H 2.997 -3.670 0.566
H -2.004 0.731 -3.451
C -2.272 0.054 0.454
C -3.876 2.080 -1.039
H 1.039 -0.129 2.091
H 0.514 1.635 -2.319
H -2.822 -0.581 -2.596
C -2.006 0.139 -2.534
N 0.790 0.690 -0.505
H -0.054 4.007 0.460
C -0.840 2.490 -0.876
C 2.831 -3.001 1.408
H 3.804 -2.651 1.747
S 3.046 0.566 -2.038
C 0.570 -2.395 0.575
H 0.087 -2.908 1.409
H -4.683 1.348 -1.062
N 3.755 -1.460 -0.653
H -4.006 2.696 -0.149
N -1.898 -0.722 2.500
C 2.002 0.039 -0.761
Si -2.222 1.224 -1.045
C 4.124 -0.715 -1.649
H -1.079 3.242 -1.639
C 1.752 -0.939 2.249
C 1.926 -1.835 1.017
H -0.550 2.536 1.295
H 2.358 -3.561 2.215
H -1.761 3.661 0.718
H 1.367 -1.528 3.083
H 2.706 -0.504 2.544
H 5.026 -0.869 -2.221
O -1.622 0.322 1.606
H 1.304 2.659 -1.120
C 0.515 1.905 -1.261

Frequencies (harmonic, cm-1): 14, 29, 37, 64, 69, 75, 91, 94, 115, 129, 140, 152, 160, 163, 174, 197, 203, 208, 220, 225, 236, 262, 269, 299, 307, 318, 332, 340, 360, 379, 388, 404, 433, 476, 500, 512, 526, 569, 600, 653, 672, 680, 696, 702, 708, 730, 744, 752, 774, 776, 807, 814, 836, 866, 869, 908, 940, 946, 952, 959, 964, 974, 999, 1004, 1042, 1051, 1054, 1064, 1117, 1175, 1189, 1198, 1228, 1239, 1246, 1261, 1290, 1295, 1299, 1307, 1327, 1371, 1380, 1398, 1403, 1411, 1424, 1431, 1452, 1456, 1461, 1465, 1471, 1474, 1482, 1484, 1492, 1505, 1508, 1511, 1519, 1522, 1523, 1535, 1563, 1617, 2959, 3002, 3030, 3031, 3032, 3033, 3034, 3039, 3056, 3102, 3105, 3106, 3113, 3115, 3117, 3117, 3118, 3121, 3122, 3126, 3132, 3230, 3554
Zero-point energy: 227.9 kcal/mol
Entropy at 298.15 K (vibrations below 60 cm^-1 counted as 60): 698.8 J/(mol K)
Rotational constants (GHz): 0.315, 0.201, 0.144

C[C@@](CO)(CNO)c1ccns1, C7H12N2O2S

24
C[C@@](CO)(CNO)c1ccns1 C7H12N2O2S
N -1.322 -2.099 -0.412
C 0.582 2.133 -0.634
H -1.009 -0.196 2.358
H -0.211 -1.709 1.943
H -2.273 -2.295 -0.704
C 0.035 -0.172 0.451
O -0.542 -2.586 -1.529
H 2.183 -0.260 0.395
H 0.922 -1.232 -1.899
H 0.746 -0.323 2.496
S -0.655 2.360 1.527
C -1.175 -0.646 -0.373
H -2.079 -0.258 0.100
H 1.386 -1.820 0.192
H -1.124 -0.231 -1.384
C 0.351 3.500 -0.348
C -0.116 -0.626 1.902
H -0.100 -3.354 -1.160
O 1.527 -0.609 -1.482
N -0.300 3.774 0.767
C 1.347 -0.763 -0.090
C 0.064 1.335 0.357
H 1.097 1.755 -1.502
H 0.669 4.324 -0.971

Frequencies (harmonic, cm-1): 23, 79, 104, 163, 186, 209, 228, 246, 272, 284, 344, 350, 362, 400, 481, 543, 562, 619, 636, 648, 704, 781, 816, 846, 852, 859, 929, 934, 946, 1010, 1039, 1066, 1084, 1088, 1102, 1164, 1189, 1260, 1263, 1280, 1312, 1328, 1367, 1394, 1403, 1419, 1440, 1455, 1472, 1490, 1498, 1507, 1514, 1550, 3016, 3027, 3036, 3082, 3096, 3108, 3133, 3201, 3246, 3491, 3769, 3824
Zero-point energy: 123.1 kcal/mol
Entropy at 298.15 K (vibrations below 60 cm^-1 counted as 60): 451.4 J/(mol K)
Rotational constants (GHz): 1.571, 0.533, 0.472

C[C@@](CO)(COC(F)(F)F)c1cnccc1NC(=O)c1ncon1, C13H13F3N4O4

37
C[C@@](CO)(COC(F)(F)F)c1cnccc1NC(=O)c1ncon1 C13H13F3N4O4
H -1.386 -1.916 0.016
O 3.399 1.033 -3.865
H -2.773 0.464 2.551
N 0.161 1.387 -0.842
C -2.986 2.842 0.394
C -0.419 -1.446 0.191
H -1.196 -0.724 3.461
C -2.479 1.063 1.703
C 1.686 1.272 -2.649
H 4.298 -0.451 -2.757
O -0.412 2.352 -2.856
H -3.658 3.662 0.176
N -3.301 2.081 1.440
N 2.210 1.752 -3.741
H 0.937 0.936 -0.357
H 2.159 -0.587 0.521
O 0.559 -2.462 0.512
H -1.649 3.291 -1.222
O 1.844 0.209 0.960
C 0.357 1.751 -2.140
C -0.515 -0.510 1.398
F 1.590 -4.294 0.031
C -1.324 0.730 0.990
H 0.797 0.689 2.618
C -1.007 1.584 -0.092
C 3.445 0.200 -2.829
C 0.640 -3.468 -0.370
F 0.944 -3.044 -1.602
C 0.889 -0.160 1.943
F -0.501 -4.154 -0.468
H 1.263 -1.011 2.512
H -0.096 -0.939 -0.713
N 2.432 0.286 -2.033
H -0.636 -2.213 2.702
C -1.191 -1.292 2.531
H -2.216 -1.556 2.280
C -1.865 2.641 -0.391

Frequencies (harmonic, cm-1): 15, 25, 33, 44, 49, 65, 78, 109, 122, 140, 165, 184, 203, 211, 239, 244, 280, 305, 323, 328, 343, 370, 393, 430, 441, 447, 485, 494, 514, 560, 582, 594, 616, 627, 628, 648, 662, 695, 756, 776, 798, 833, 854, 873, 876, 896, 909, 911, 928, 932, 949, 979, 985, 999, 1003, 1005, 1062, 1073, 1089, 1132, 1144, 1151, 1195, 1196, 1202, 1224, 1238, 1256, 1270, 1284, 1301, 1305, 1310, 1320, 1346, 1373, 1399, 1409, 1418, 1442, 1450, 1501, 1508, 1514, 1519, 1527, 1532, 1571, 1591, 1627, 1655, 1771, 3046, 3061, 3079, 3119, 3125, 3134, 3155, 3182, 3215, 3252, 3278, 3352, 3812
Zero-point energy: 171.1 kcal/mol
Entropy at 298.15 K (vibrations below 60 cm^-1 counted as 60): 632.6 J/(mol K)
Rotational constants (GHz): 0.241, 0.233, 0.138

C[C@@](CO)(c1cc(/N=N/c2cnccn2)ccn1)c1ncn[nH]1, C14H14N8O

37
C[C@@](CO)(c1cc(/N=N/c2cnccn2)ccn1)c1ncn[nH]1 C14H14N8O
C 2.157 -0.497 -0.852
C 1.019 0.280 -0.628
H -2.159 -2.603 -1.509
N 2.009 2.169 -1.306
C -0.139 -0.319 -0.168
H -3.235 0.272 3.743
N -2.615 -0.687 1.924
N 3.110 4.157 -1.703
C -2.689 -0.527 3.273
N 0.953 1.690 -0.836
H 1.883 7.239 -2.204
N 0.945 -2.450 -0.150
H -0.942 -3.022 3.215
C -1.186 -3.903 0.694
H 3.072 -0.049 -1.205
C 1.886 6.175 -2.013
N -2.042 -1.433 3.982
C -0.141 -1.701 0.048
H -3.407 -2.752 -0.257
C -1.866 -1.771 1.800
H 4.032 5.965 -2.065
C 3.080 5.468 -1.933
C 2.063 -1.849 -0.591
C 1.930 3.573 -1.536
C 0.723 4.273 -1.628
C -2.507 -2.215 -0.552
C -1.417 -2.399 0.509
H 2.918 -2.496 -0.734
N -1.518 -2.219 3.017
H -1.019 0.276 0.034
H 0.629 -3.918 1.259
H -2.115 -4.358 1.035
H -0.221 3.761 -1.513
H -2.767 -1.166 -0.663
O -0.198 -4.214 1.660
H -0.925 -4.335 -0.274
N 0.699 5.581 -1.870

Frequencies (harmonic, cm-1): 14, 20, 47, 55, 62, 70, 89, 138, 181, 188, 199, 220, 224, 240, 251, 284, 303, 305, 339, 368, 393, 421, 459, 495, 534, 540, 578, 590, 627, 638, 657, 672, 689, 725, 747, 769, 774, 792, 803, 866, 875, 899, 903, 936, 940, 960, 967, 979, 990, 996, 1000, 1012, 1029, 1033, 1075, 1083, 1092, 1118, 1125, 1139, 1171, 1193, 1202, 1210, 1225, 1242, 1253, 1276, 1292, 1306, 1313, 1323, 1333, 1398, 1410, 1418, 1426, 1430, 1444, 1494, 1499, 1501, 1503, 1507, 1510, 1534, 1577, 1586, 1611, 1618, 1647, 3043, 3047, 3106, 3122, 3150, 3184, 3186, 3201, 3204, 3216, 3232, 3272, 3610, 3718
Zero-point energy: 179.1 kcal/mol
Entropy at 298.15 K (vibrations below 60 cm^-1 counted as 60): 599.3 J/(mol K)
Rotational constants (GHz): 0.540, 0.116, 0.104